**Isomers (computed, isolated molecules, 298.15 K)**

C10H7N3O2 (±0.7 kcal/mol)

| isomer | relative enthalpy (kcal/mol) |
| --- | --- |
| COC(=O)c1nc2ccc(C#N)cc2[nH]1 | 0.0 |
| O=C(Oc1cccnn1)c1cccnc1 | 35.0 |

C6H12O2 (±0.4 kcal/mol)

| isomer | relative enthalpy (kcal/mol) |
| --- | --- |
| CCCCOC(C)=O | 0.0 |
| CO[C@@H]1C[C@@H](C)CO1 | 21.9 |
| CC/C=C(\O)CCO | 22.2 |
| OCC/C=C\CCO | 29.2 |
| C=C[C@@H](CO)COC | 40.4 |

C9H17BrO (±0.2 kcal/mol)

| isomer | relative enthalpy (kcal/mol) |
| --- | --- |
| CC(C)(C)[C@@H]1CCC[C@@H](Br)O1 | 0.0 |
| CC(C)(C)[C@@H]1CCC[C@H](Br)O1 | 3.2 |

C10H17F3N2O (±0.3 kcal/mol)

| isomer | relative enthalpy (kcal/mol) |
| --- | --- |
| OCCN1CNC[C@@H]2CC[C@]2(C(F)(F)F)C1 | 0.0 |
| OCCN1CNC[C@@H]2CC[C@@]2(C(F)(F)F)C1 | 6.4 |